# Computed bond strengths (gas phase, 298.15 K, ±0.5 kcal/mol)

## C=CC(CCN)=NC

bond  radicals formed                          bond dissociation enthalpy (kcal/mol)
C-H   [CH]=CC(CCN)=NC + hydrogen atom ([H])    110.8
C-H   C=[C]C(CCN)=NC + hydrogen atom ([H])     103.1
N-H   C=CC(CC[NH])=NC + hydrogen atom ([H])    100.7
C-C   vinyl radical ([CH]=C) + CN=[C]CCN       98.5
C-H   C=CC(C[CH]N)=NC + hydrogen atom ([H])    92.1
C-H   C=CC([CH]CN)=NC + hydrogen atom ([H])    91.0
C-N   [CH2]CC(C=C)=NC + amino radical ([NH2])  86.6
C-C   C=C[C]=NC + [CH2]CN                      86.1
C-H   [CH2]N=C(C=C)CCN + hydrogen atom ([H])   82.8
C-C   [CH2]C(C=C)=NC + [CH2]N                  73.4
C-N   C=CC(=[N])CCN + methyl radical ([CH3])   72.6

## CC(=O)NC1CCCC1C#N

bond  radicals formed                              bond dissociation enthalpy (kcal/mol)
C-C   CC(=O)NC1[CH]CCC1 + [C]#N                    119.1
N-H   CC(=O)[N]C1CCCC1C#N + hydrogen atom ([H])    108.7
C-H   [CH2]C(=O)NC1CCCC1C#N + hydrogen atom ([H])  98.4
C-H   CC(=O)NC1CC[CH]C1C#N + hydrogen atom ([H])   98.0
C-H   CC(=O)NC1[CH]CCC1C#N + hydrogen atom ([H])   97.2
C-N   acetyl radical (C[C]=O) + N#CC1CCCC1[NH]     97.1
C-H   CC(=O)NC1C[CH]CC1C#N + hydrogen atom ([H])   97.0
C-N   CC([NH])=O + N#CC1[CH]CCC1                   95.4
C-H   CC(=O)N[C]1CCCC1C#N + hydrogen atom ([H])    93.5
C-H   CC(=O)NC1CCC[C]1C#N + hydrogen atom ([H])    89.9
C-C   methyl radical ([CH3]) + N#CC1CCCC1N[C]=O    89.6

## NC(=O)c1ccc2c(c1)CCO2

bond  radicals formed                                 bond dissociation enthalpy (kcal/mol)
C-H   NC(=O)c1c[c]c2c(c1)CCO2 + hydrogen atom ([H])   115.1
C-H   NC(=O)c1[c]c2c(cc1)OCC2 + hydrogen atom ([H])   111.2
C-H   NC(=O)c1[c]cc2c(c1)CCO2 + hydrogen atom ([H])   110.8
N-H   [NH]C(=O)c1ccc2c(c1)CCO2 + hydrogen atom ([H])  109.7
C-C   N[C]=O + [c]1ccc2c(c1)CCO2                      102.3
C-N   amino radical ([NH2]) + O=[C]c1ccc2c(c1)CCO2    97.1
C-H   NC(=O)c1ccc2c(c1)C[CH]O2 + hydrogen atom ([H])  94.8
C-H   NC(=O)c1ccc2c(c1)[CH]CO2 + hydrogen atom ([H])  85.9

## CCN1CNCCC(OC(=O)c2cnnnc2N(C)C)C1

bond  radicals formed                                               bond dissociation enthalpy (kcal/mol)
C-H   CCN1CNCCC(OC(=O)c2[c]nnnc2N(C)C)C1 + hydrogen atom ([H])      107.4
C-H   [CH2]CN1CNCCC(OC(=O)c2cnnnc2N(C)C)C1 + hydrogen atom ([H])    101.6
C-H   CCN1CNCC[C](OC(=O)c2cnnnc2N(C)C)C1 + hydrogen atom ([H])      100.2
C-H   CCN1CNC[CH]C(OC(=O)c2cnnnc2N(C)C)C1 + hydrogen atom ([H])     99.5
C-O   CCN1CNCCC([O])C1 + CN(C)c1nnncc1[C]=O                         99.5
C-N   CCN1CNCCC(OC(=O)c2[c]nnnc2)C1 + C[N]C                         98.4
C-C   CCN1CNCCC(O[C]=O)C1 + CN(C)c1[c]cnnn1                         97.7
N-H   CCN1C[N]CCC(OC(=O)c2cnnnc2N(C)C)C1 + hydrogen atom ([H])      93.6
C-H   C[CH]N1CNCCC(OC(=O)c2cnnnc2N(C)C)C1 + hydrogen atom ([H])     92.9
C-H   [CH2]N(C)c1nnncc1C(=O)OC1CCNCN(CC)C1 + hydrogen atom ([H])    92.8
C-O   CCN1C[CH]CCNC1 + CN(C)c1nnncc1C([O])=O                        91.3
C-H   CCN1CN[CH]CC(OC(=O)c2cnnnc2N(C)C)C1 + hydrogen atom ([H])     90.8
C-H   CCN1[CH]NCCC(OC(=O)c2cnnnc2N(C)C)C1 + hydrogen atom ([H])     88.2
C-H   CCN1[CH]C(OC(=O)c2cnnnc2N(C)C)CCNC1 + hydrogen atom ([H])     86.4
C-N   CCN1CNCCC(OC(=O)c2cnnnc2[N]C)C1 + methyl radical ([CH3])      80.7
C-C   methyl radical ([CH3]) + [CH2]N1CNCCC(OC(=O)c2cnnnc2N(C)C)C1  80.0
C-N   ethyl radical ([CH2]C) + CN(C)c1nnncc1C(=O)OC1CCNC[N]C1       78.6